Deprotonation enthalpies of CC(=O)NC1COOC1, computed (isolated molecules, 298.15 K, ±0.5 kcal/mol)

ion formed: atom, deprotonation enthalpy (kcal/mol)
CC(=O)[N-]C1COOC1: N, 348.5
[CH2-]C(=O)NC1COOC1: C, 368.4